## Enthalpies of isomers, calculated (isolated molecules, 298.15 K)

### C7H9NO3S (±0.2 kcal/mol)

{"isomer": "CS[C@@H]1C(=O)NC(=O)[C@H]1C(C)=O", "enthalpy_above_the_lowest_of_these_kcal_per_mol": 0.0}
{"isomer": "CS[C@@H]1C(=O)NC(=O)[C@@H]1C(C)=O", "enthalpy_above_the_lowest_of_these_kcal_per_mol": 4.0}

### C8H6ClF3O (±0.6 kcal/mol)

{"isomer": "O[C@@H](Cl)c1ccc(C(F)(F)F)cc1", "enthalpy_above_the_lowest_of_these_kcal_per_mol": 0.0}
{"isomer": "FC(F)(F)Oc1ccc(CCl)cc1", "enthalpy_above_the_lowest_of_these_kcal_per_mol": 2.7}
{"isomer": "FC(F)(F)Oc1cccc(CCl)c1", "enthalpy_above_the_lowest_of_these_kcal_per_mol": 2.8}
{"isomer": "FC(F)(F)c1cccc(OCCl)c1", "enthalpy_above_the_lowest_of_these_kcal_per_mol": 8.8}
{"isomer": "FC(F)(F)COc1cccc(Cl)c1", "enthalpy_above_the_lowest_of_these_kcal_per_mol": 10.1}